## Calculated deprotonation enthalpies of Cc1c[nH]c2cc(C(C)C)ccc12 (isolated molecules, 298.15 K, machine-learned potential, ±0.6 kcal/mol)

ion formed: atom | deprotonation enthalpy (kcal/mol)
Cc1c[n-]c2cc(C(C)C)ccc12: N | 350.8